# Reaction thermochemistry, computed (isolated molecules, 298.15 K, from a machine-learned potential, ±1.7 kJ/mol)

{"reaction": "[N-]=[N+]=NCF + [H][H] = NCF + N#N", "delta_h_kj_per_mol": -346.6, "gibbs_energy_of_reaction_kj_per_mol": -352.9}